Effects of one substituent (computed, isolated molecules, 298.15 K, ±0.5 kcal/mol)

**Deprotonation enthalpy**

| substituent | molecule | product | deprotonation enthalpy (kcal/mol) |
| --- | --- | --- | --- |
| carboxymethyl | O=C(O)CNC(=O)NCc1ccccc1 | O=C(O)C[N-]C(=O)NCc1ccccc1 | 337.7 |
| acetoxy | CC(=O)ONC(=O)NCc1ccccc1 | CC(=O)O[N-]C(=O)NCc1ccccc1 | 341.1 |
| methoxycarbonyl | COC(=O)NC(=O)NCc1ccccc1 | COC(=O)[N-]C(=O)NCc1ccccc1 | 345.3 |
| fluoromethyl | O=C(NCF)NCc1ccccc1 | O=C([N-]CF)NCc1ccccc1 | 350.9 |
| propargyl | C#CCNC(=O)NCc1ccccc1 | C#CC[N-]C(=O)NCc1ccccc1 | 351.7 |
| methoxymethyl | COCNC(=O)NCc1ccccc1 | COC[N-]C(=O)NCc1ccccc1 | 353.6 |
| benzyl | O=C(NCc1ccccc1)NCc1ccccc1 | O=C([N-]Cc1ccccc1)NCc1ccccc1 | 353.6 |
| allyl | C=CCNC(=O)NCc1ccccc1 | C=CC[N-]C(=O)NCc1ccccc1 | 355.1 |
| cyclobutyl | O=C(NCc1ccccc1)NC1CCC1 | O=C([N-]C1CCC1)NCc1ccccc1 | 355.2 |
| methyl | CNC(=O)NCc1ccccc1 | C[N-]C(=O)NCc1ccccc1 | 358.1 |
| H | NC(=O)NCc1ccccc1 | [NH-]C(=O)NCc1ccccc1 | 358.5 |

| substituent | molecule | product | deprotonation enthalpy (kcal/mol) |
| --- | --- | --- | --- |
| methylsulfonyl | CS(=O)(=O)C(O)(C#N)C[N+](=O)[O-] | CS(=O)(=O)C(O)(C#N)[CH-][N+](=O)[O-] | 322.2 |
| methylthio | CSC(O)(C#N)C[N+](=O)[O-] | CSC(O)(C#N)[CH-][N+](=O)[O-] | 329.0 |
| acetyl | CC(=O)C(O)(C#N)C[N+](=O)[O-] | CC(=O)C(O)(C#N)[CH-][N+](=O)[O-] | 329.0 |
| amino | N#CC(N)(O)C[N+](=O)[O-] | N#CC(N)(O)[CH-][N+](=O)[O-] | 332.2 |
| vinyl | C=CC(O)(C#N)C[N+](=O)[O-] | C=CC(O)(C#N)[CH-][N+](=O)[O-] | 333.1 |
| H | N#CC(O)C[N+](=O)[O-] | N#CC(O)[CH-][N+](=O)[O-] | 333.3 |
| 4-methylphenyl | Cc1ccc(C(O)(C#N)C[N+](=O)[O-])cc1 | Cc1ccc(C(O)(C#N)[CH-][N+](=O)[O-])cc1 | 333.6 |
| methyl | CC(O)(C#N)C[N+](=O)[O-] | CC(O)(C#N)[CH-][N+](=O)[O-] | 334.2 |

**Proton affinity**

| substituent | molecule | product | proton affinity (kcal/mol) |
| --- | --- | --- | --- |
| fluoro | CC(=O)C(=O)C(=O)F | CC(=O)C(=[OH+])C(=O)F | 167.2 |
| trifluoromethyl | CC(=O)C(=O)C(=O)C(F)(F)F | CC(=O)C(=[OH+])C(=O)C(F)(F)F | 169.9 |
| H | CC(=O)C(=O)C=O | CC(=O)C(=[OH+])C=O | 175.8 |
| hydroxy | CC(=O)C(=O)C(=O)O | CC(=O)C(=[OH+])C(=O)O | 177.1 |
| ethynyl | C#CC(=O)C(=O)C(C)=O | C#CC(=O)C(=[OH+])C(C)=O | 180.1 |
| oxiranyl | CC(=O)C(=O)C(=O)C1CO1 | CC(=O)C(=[OH+])C(=O)C1CO1 | 183.9 |
| methoxymethyl | COCC(=O)C(=O)C(C)=O | COCC(=O)C(=[OH+])C(C)=O | 188.3 |